# Acidities, computed (gas phase, 298.15 K, from a machine-learned potential, ±1.9 kJ/mol)

## CCCNCC

ion formed,atom,deprotonation enthalpy (kJ/mol)
CCC[N-]CC,N,1627.7

## CCCNCC(=O)O

ion formed,atom,deprotonation enthalpy (kJ/mol)
CCCNCC(=O)[O-],O,1427.3
CCCN[CH-]C(=O)O,C,1538.2

## CCCNCC(=O)OC

ion formed,atom,deprotonation enthalpy (kJ/mol)
CCCN[CH-]C(=O)OC,C,1548.3
CCC[N-]CC(=O)OC,N,1605.9

## CCCNCC(C)=O

ion formed,atom,deprotonation enthalpy (kJ/mol)
[CH2-]C(=O)CNCCC,C,1517.8
CCCN[CH-]C(C)=O,C,1519.2
CCC[N-]CC(C)=O,N,1585.0

## CCCNCC(F)(F)F

ion formed,atom,deprotonation enthalpy (kJ/mol)
CCC[N-]CC(F)(F)F,N,1577.5

## CCCNCC(N)=O

ion formed,atom,deprotonation enthalpy (kJ/mol)
CCCNCC([NH-])=O,N,1498.9
CCCN[CH-]C(N)=O,C,1563.7
CCC[N-]CC(N)=O,N,1569.8

## CCCNCC1CC1

ion formed,atom,deprotonation enthalpy (kJ/mol)
CCC[N-]CC1CC1,N,1617.8

## CCCNCCC

ion formed,atom,deprotonation enthalpy (kJ/mol)
CCC[N-]CCC,N,1621.2